A distorted molecule, calculated positions (Å), displacements from the relaxed shape (Å), forces (kJ/mol/Å, ±0.9) and work on the way back, half of force times distance (kJ/mol). Atoms in the order of the SMILES, hydrogens last

# COc1ccc([C@H](C=O)CC2CCC2)cc1

34
positions, displacements, forces, work
C 2.309 -4.593 0.285 0.029 0.028 0.021 -411.6 -240.4 -485.0 14.4
O 0.916 -4.187 0.581 -0.044 0.061 -0.029 206.8 -83.3 -24.9 6.7
C 0.751 -2.840 0.778 0.034 0.079 0.019 -491.8 -601.8 88.2 31.3
C 1.652 -1.964 0.598 -0.017 -0.044 0.017 469.0 591.8 -68.6 17.6
C 1.284 -0.591 0.800 -0.017 -0.005 0.037 58.4 3.0 -5.5 0.6
C -0.046 -0.218 1.159 -0.054 0.011 0.046 604.9 269.0 -169.9 18.8
C -0.383 1.236 1.289 0.013 0.019 0.000 -15.5 62.0 -124.8 -0.5
C -0.869 1.361 2.656 0.029 -0.040 -0.049 -391.7 274.8 318.9 19.0
O -2.030 1.795 2.993 -0.026 0.008 -0.003 359.3 -164.1 -137.4 5.1
C -1.448 1.706 0.252 -0.039 0.011 -0.001 -13.5 -78.8 40.1 0.2
C -0.919 1.629 -1.166 -0.064 -0.004 -0.014 228.4 -126.9 -8.0 7.0
C -1.699 2.300 -2.303 -0.033 0.024 -0.003 168.1 22.3 59.1 2.6
C -0.347 2.731 -2.918 -0.014 -0.025 -0.005 -40.5 285.6 49.7 3.4
C 0.340 2.575 -1.548 0.020 0.006 -0.022 -493.9 90.5 43.0 5.1
C -0.842 -1.221 1.342 0.092 0.029 0.051 -796.7 -377.6 132.1 38.8
C -0.561 -2.571 1.185 0.028 0.006 0.068 60.8 56.4 -26.4 -0.1
H 2.912 -4.335 1.013 -0.079 -0.034 -0.014 301.3 169.0 330.6 17.1
H 2.574 -4.211 -0.766 0.006 -0.009 -0.065 -5.0 -38.8 166.5 5.3
H 2.330 -5.733 0.233 0.053 -0.028 0.030 -39.6 152.0 2.9 3.1
H 2.687 -2.239 0.312 0.004 -0.083 0.008 -87.5 49.0 20.8 2.1
H 2.075 0.177 0.680 0.029 -0.010 0.061 -68.8 -47.5 2.2 0.7
H 0.542 1.895 1.181 0.027 0.073 -0.032 -89.5 -98.0 15.6 5.0
H -0.179 1.186 3.510 -0.007 0.057 0.017 -3.8 -31.7 -57.2 1.4
H -2.371 1.095 0.386 -0.053 0.000 0.054 61.8 20.1 -15.6 2.1
H -1.770 2.714 0.520 -0.073 -0.008 0.031 19.8 12.8 -15.6 1.0
H -0.505 0.552 -1.432 0.094 -0.052 -0.016 -131.0 178.7 45.1 11.2
H -2.273 3.118 -1.896 -0.017 0.002 0.035 -13.7 38.2 -6.2 0.0
H -2.278 1.696 -2.916 0.025 0.067 -0.017 -128.0 -105.1 -93.0 4.3
H 0.038 2.027 -3.598 -0.017 -0.008 0.033 27.5 -79.9 -91.8 1.4
H -0.328 3.782 -3.371 -0.024 0.034 -0.014 10.9 -145.2 41.2 2.9
H 0.292 3.457 -0.921 0.017 -0.034 0.021 -15.8 44.8 -10.2 1.0
H 1.258 2.209 -1.466 -0.073 0.040 0.017 376.2 -177.9 3.9 17.3
H -2.004 -1.026 1.562 -0.054 -0.027 -0.010 250.3 -12.6 -22.5 6.5
H -1.257 -3.422 1.289 0.054 -0.054 0.032 34.2 89.9 3.0 1.5

Sum of the work: 253.7 kJ/mol. Energy above the relaxed shape: 247.8 kJ/mol